Tautomers (calculated, isolated molecules, 298.15 K, ±2 kJ/mol):

tautomer A: tautomer B | ΔH (A to B) (kJ/mol) | ΔG (A to B) (kJ/mol)
C=CC=C(O)Cc1ccc(N)cc1: C=CCC(=O)Cc1ccc(N)cc1 | -22 | -24
CC=CC(=O)Cc1ccc(N)cc1: C=CCC(=O)Cc1ccc(N)cc1 | 17 | 16
C=CCC(O)=Cc1ccc(N)cc1: C=CCC(=O)Cc1ccc(N)cc1 | -31 | -33
CC=CC(O)=Cc1ccc(N)cc1: C=CCC(=O)Cc1ccc(N)cc1 | -6 | -8
C=CC=C(O)Cc1ccccc1: C=CCC(=O)Cc1ccccc1 | -22 | -25
C=CCC(O)=Cc1ccccc1: C=CCC(=O)Cc1ccccc1 | -30 | -32
CC=CC(=O)Cc1ccccc1: C=CCC(=O)Cc1ccccc1 | 17 | 16
CC=CC(O)=Cc1ccccc1: C=CCC(=O)Cc1ccccc1 | -6 | -8
C=CC=C(O)Oc1ccccc1: C=CCC(=O)Oc1ccccc1 | -79 | -80